# Bond lengths and angles, computed (gas phase, atoms numbered as in the SMILES, hydrogens last)

## C=C(C)C[C@](O)(C#N)CO

bond,length (Å)
C1=C2,1.338
C2-C3,1.500
C2-C4,1.506
C4-C5,1.539
C5-O6,1.411
C5-C7,1.482
C7#N8,1.157
C5-C9,1.534
C9-O10,1.404

angle,value (degrees)
C1-C2-C3,122.1
C1-C2-C4,120.1
C3-C2-C4,117.7
C2-C4-C5,112.8
C4-C5-O6,111.6
C4-C5-C7,110.7
C4-C5-C9,111.1
O6-C5-C7,110.2
O6-C5-C9,105.5
C7-C5-C9,107.5
C5-C7-N8,178.2
C5-C9-O10,110.9

## C=C(C)C[C@](O)(C#N)COC

bond,length (Å)
C1=C2,1.338
C2-C3,1.500
C2-C4,1.507
C4-C5,1.538
C5-O6,1.408
C5-C7,1.485
C7#N8,1.156
C5-C9,1.523
C9-O10,1.401
O10-C11,1.411

angle,value (degrees)
C1-C2-C3,122.1
C1-C2-C4,120.4
C3-C2-C4,117.5
C2-C4-C5,112.8
C4-C5-O6,111.7
C4-C5-C7,110.6
C4-C5-C9,110.8
O6-C5-C7,109.7
O6-C5-C9,105.2
C7-C5-C9,108.7
C5-C7-N8,178.9
C5-C9-O10,108.5
C9-O10-C11,111.7

## C=C(C)C[C@](O)(C#N)[S@@](C)=O

bond,length (Å)
C1=C2,1.334
C2-C3,1.499
C2-C4,1.507
C4-C5,1.533
C5-O6,1.387
C5-C7,1.463
C7#N8,1.157
C5-S9,1.892
S9-C10,1.791
S9=O11,1.493

angle,value (degrees)
C1-C2-C3,122.6
C1-C2-C4,120.0
C3-C2-C4,117.4
C2-C4-C5,113.1
C4-C5-O6,114.3
C4-C5-C7,111.5
C4-C5-S9,105.9
O6-C5-C7,110.5
O6-C5-S9,105.0
C7-C5-S9,109.3
C5-C7-N8,175.9
C5-S9-C10,98.0
C5-S9-O11,99.1
C10-S9-O11,105.8

## C=C(C)C[C@](O)([SiH3])C#N

bond,length (Å)
C1=C2,1.338
C2-C3,1.500
C2-C4,1.508
C4-C5,1.546
C5-O6,1.418
C5-Si7,1.909
C5-C8,1.474
C8#N9,1.158

angle,value (degrees)
C1-C2-C3,122.2
C1-C2-C4,120.1
C3-C2-C4,117.7
C2-C4-C5,112.3
C4-C5-O6,111.5
C4-C5-Si7,110.4
C4-C5-C8,110.6
O6-C5-Si7,105.0
O6-C5-C8,110.7
Si7-C5-C8,108.5
C5-C8-N9,177.6

## C=C(C)C[C@H](O)C#N

bond,length (Å)
C1=C2,1.338
C2-C3,1.500
C2-C4,1.507
C4-C5,1.537
C5-O6,1.404
C5-C7,1.482
C7#N8,1.156

angle,value (degrees)
C1-C2-C3,122.3
C1-C2-C4,120.2
C3-C2-C4,117.5
C2-C4-C5,112.6
C4-C5-O6,112.3
C4-C5-C7,111.4
O6-C5-C7,111.0
C5-C7-N8,179.3

## C=C[C@](O)(C#N)CB(O)O

bond,length (Å)
C1=C2,1.328
C2-C3,1.508
C3-O4,1.404
C3-C5,1.491
C5#N6,1.157
C3-C7,1.542
C7-B8,1.581
B8-O9,1.360
B8-O10,1.365

angle,value (degrees)
C1-C2-C3,123.6
C2-C3-O4,108.8
C2-C3-C5,107.9
C2-C3-C7,110.3
O4-C3-C5,110.2
O4-C3-C7,111.8
C5-C3-C7,107.8
C3-C5-N6,177.3
C3-C7-B8,114.7
C7-B8-O9,124.4
C7-B8-O10,118.0
O9-B8-O10,117.6